**Conformers, computed (isolated molecules, atoms numbered as in the SMILES, hydrogens last, machine-learned potential, ±0.4 kJ/mol)**

CCN(CNC(C)=O)c1ccnnc1:

conformer: shape | energy above the lowest (kJ/mol)
1: C1-C2-N3-C4 96°; C2-N3-C4-N5 -94°; N3-C4-N5-C6 90°; C4-N5-C6-C7 -176°; C2-N3-C9-C10 -8° | 0.0
2: C1-C2-N3-C4 -96°; C2-N3-C4-N5 93°; N3-C4-N5-C6 -90°; C4-N5-C6-C7 176°; C2-N3-C9-C10 9° | 0.4
3: C1-C2-N3-C4 100°; C2-N3-C4-N5 99°; N3-C4-N5-C6 -81°; C4-N5-C6-C7 174°; C2-N3-C9-C10 5° | 0.8
4: C1-C2-N3-C4 83°; C2-N3-C4-N5 -95°; N3-C4-N5-C6 -120°; C4-N5-C6-C7 178°; C2-N3-C9-C10 174° | 4.0
5: C1-C2-N3-C4 86°; C2-N3-C4-N5 109°; N3-C4-N5-C6 175°; C4-N5-C6-C7 -178°; C2-N3-C9-C10 178° | 11.3

CCN(CNNC(F)(F)F)c1cn[nH]c1F:

1: C1-C2-N3-C4 77°; C2-N3-C4-N5 -156°; N3-C4-N5-N6 50°; C4-N5-N6-C7 98°; N5-N6-C7-F8 -54° | 0.0
2: C1-C2-N3-C4 145°; C2-N3-C4-N5 -124°; N3-C4-N5-N6 45°; C4-N5-N6-C7 94°; N5-N6-C7-F8 -54° | 3.0
3: C1-C2-N3-C4 -69°; C2-N3-C4-N5 -81°; N3-C4-N5-N6 -47°; C4-N5-N6-C7 -97°; N5-N6-C7-F8 -67° | 4.4
4: C1-C2-N3-C4 -90°; C2-N3-C4-N5 69°; N3-C4-N5-N6 -173°; C4-N5-N6-C7 -92°; N5-N6-C7-F8 -51° | 13.4
5: C1-C2-N3-C4 121°; C2-N3-C4-N5 69°; N3-C4-N5-N6 -180°; C4-N5-N6-C7 -93°; N5-N6-C7-F8 -172° | 14.4

CCN(CNO)c1nn[nH]n1:

1: C1-C2-N3-C4 103°; C2-N3-C4-N5 -103°; N3-C4-N5-O6 57°; C4-N5-O6-H20 127°; C2-N3-C7-N8 172° | 0.0
2: C1-C2-N3-C4 102°; C2-N3-C4-N5 -103°; N3-C4-N5-O6 58°; C4-N5-O6-H20 126°; C2-N3-C7-N8 -9° | 1.8
3: C1-C2-N3-C4 -84°; C2-N3-C4-N5 84°; N3-C4-N5-O6 175°; C4-N5-O6-H20 125°; C2-N3-C7-N8 -164° | 7.5
4: C1-C2-N3-C4 102°; C2-N3-C4-N5 83°; N3-C4-N5-O6 177°; C4-N5-O6-H20 126°; C2-N3-C7-N8 -165° | 9.0

CCN(CSC)c1nnns1:

1: C1-C2-N3-C4 91°; C2-N3-C4-S5 73°; N3-C4-S5-C6 67°; C2-N3-C7-N8 -180° | 0.0
2: C1-C2-N3-C4 101°; C2-N3-C4-S5 -69°; N3-C4-S5-C6 -64°; C2-N3-C7-N8 175° | 0.7
3: C1-C2-N3-C4 46°; C2-N3-C4-S5 58°; N3-C4-S5-C6 66°; C2-N3-C7-N8 -171° | 2.6
4: C1-C2-N3-C4 -108°; C2-N3-C4-S5 130°; N3-C4-S5-C6 -58°; C2-N3-C7-N8 -3° | 8.3

CCN(CS[C@@H]1C[C@@H]2CO[C@@H](N)S[C@@H]2C1)c1ncc[nH]1:

1: C1-C2-N3-C4 -68°; C2-N3-C4-S5 -143°; N3-C4-S5-C6 51°; C4-S5-C6-C7 -87°; O10-C11-N12-H35 -57° | 0.0
2: C1-C2-N3-C4 69°; C2-N3-C4-S5 142°; N3-C4-S5-C6 -54°; C4-S5-C6-C7 -159°; O10-C11-N12-H35 -67°; C7 on C8 axial; N12 on C11 axial; C15 on C14 equatorial | 0.6
3: C1-C2-N3-C4 93°; C2-N3-C4-S5 -70°; N3-C4-S5-C6 -76°; C4-S5-C6-C7 -161°; O10-C11-N12-H35 172°; C7 on C8 axial; N12 on C11 axial; C15 on C14 equatorial | 3.5
4: C1-C2-N3-C4 80°; C2-N3-C4-S5 69°; N3-C4-S5-C6 86°; C4-S5-C6-C7 79°; O10-C11-N12-H35 -58° | 4.7
5: C1-C2-N3-C4 57°; C2-N3-C4-S5 50°; N3-C4-S5-C6 57°; C4-S5-C6-C7 -177°; O10-C11-N12-H35 -68°; C7 on C8 axial; N12 on C11 axial; C15 on C14 equatorial | 5.2

CCN(CS[C@@H]1C[C@@H]2CO[C@@H](N)S[C@H]2C1)c1ncc[nH]1:

1: C1-C2-N3-C4 70°; C2-N3-C4-S5 145°; N3-C4-S5-C6 -49°; C4-S5-C6-C7 83°; O10-C11-N12-H35 58°; C7 on C8 equatorial; N12 on C11 equatorial; C15 on C14 equatorial | 0.0
2: C1-C2-N3-C4 99°; C2-N3-C4-S5 -62°; N3-C4-S5-C6 -71°; C4-S5-C6-C7 -68°; O10-C11-N12-H35 59°; C7 on C8 equatorial; N12 on C11 equatorial; C15 on C14 equatorial | 2.4
3: C1-C2-N3-C4 -155°; C2-N3-C4-S5 155°; N3-C4-S5-C6 -67°; C4-S5-C6-C7 76°; O10-C11-N12-H35 -60°; C7 on C8 equatorial; N12 on C11 equatorial; C15 on C14 equatorial | 5.2
4: C1-C2-N3-C4 100°; C2-N3-C4-S5 -62°; N3-C4-S5-C6 -68°; C4-S5-C6-C7 -68°; O10-C11-N12-H35 -177°; C7 on C8 equatorial; N12 on C11 equatorial; C15 on C14 equatorial | 9.7
5: C1-C2-N3-C4 -141°; C2-N3-C4-S5 141°; N3-C4-S5-C6 -57°; C4-S5-C6-C7 -159°; O10-C11-N12-H35 63°; C7 on C8 equatorial; N12 on C11 equatorial; C15 on C14 equatorial | 12.7